**Vibrations (computed, isolated molecules, harmonic)**

CN(/C=C/C=O)C[Si](C)(C)C, C8H17NOSi

Harmonic vibrations (cm^-1): 25, 51, 96, 106, 134, 148, 158, 172, 179, 190, 197, 207, 214, 218, 224, 298, 361, 400, 437, 504, 599, 623, 674, 677, 682, 707, 712, 779, 806, 818, 865, 871, 881, 904, 968, 1020, 1116, 1148, 1163, 1187, 1243, 1276, 1288, 1293, 1300, 1320, 1360, 1424, 1448, 1455, 1458, 1460, 1464, 1469, 1472, 1476, 1478, 1493, 1534, 1682, 1725, 2874, 3014, 3016, 3025, 3027, 3029, 3069, 3089, 3108, 3110, 3110, 3111, 3112, 3120, 3140, 3154, 3216
Zero-point energy: 6.445 eV
Entropy at 298.15 K (vibrations below 60 cm^-1 counted as 60): 515.6 J/(mol K)
Rotational constants (GHz): 1.285, 0.527, 0.430

CN(/C=C\C=O)C[Si](C)(C)C, C8H17NOSi

Harmonic vibrations (cm^-1): 43, 67, 78, 99, 127, 146, 152, 160, 161, 181, 206, 210, 217, 238, 243, 296, 355, 440, 461, 550, 604, 675, 682, 686, 702, 712, 752, 783, 799, 815, 870, 876, 878, 926, 969, 976, 1027, 1115, 1148, 1174, 1243, 1270, 1283, 1285, 1293, 1323, 1424, 1445, 1453, 1458, 1461, 1463, 1465, 1468, 1475, 1482, 1490, 1513, 1540, 1624, 1710, 2934, 3007, 3022, 3028, 3028, 3028, 3088, 3101, 3102, 3104, 3105, 3136, 3137, 3139, 3148, 3154, 3185
Zero-point energy: 6.460 eV
Entropy at 298.15 K (vibrations below 60 cm^-1 counted as 60): 513.3 J/(mol K)
Rotational constants (GHz): 1.206, 0.793, 0.572

N#C[C@H]1CC[C@H](c2ccc(N)cc2)C1=O, C12H12N2O

Harmonic vibrations (cm^-1): 28, 33, 72, 108, 153, 176, 207, 255, 280, 312, 332, 381, 412, 414, 426, 504, 510, 530, 556, 578, 627, 652, 703, 725, 758, 814, 827, 847, 868, 901, 922, 951, 971, 977, 1002, 1035, 1054, 1089, 1105, 1139, 1154, 1164, 1186, 1208, 1228, 1265, 1294, 1306, 1309, 1311, 1336, 1356, 1364, 1377, 1468, 1502, 1512, 1562, 1632, 1658, 1677, 1817, 2297, 2985, 3045, 3048, 3068, 3121, 3133, 3172, 3175, 3197, 3204, 3568, 3670
Zero-point energy: 5.927 eV
Entropy at 298.15 K (vibrations below 60 cm^-1 counted as 60): 475.5 J/(mol K)
Rotational constants (GHz): 1.802, 0.292, 0.261